# Enthalpies of isomers, calculated (gas phase, 298.15 K)

## C4H5ClF2N4 (±2 kJ/mol)

isomer,enthalpy above the lowest of these (kJ/mol)
NCc1[nH]nnc1C(F)(F)Cl,60.4
FC(F)N[C@H](Cl)n1cncn1,0.0

## C6H10O2 (±0.8 kJ/mol)

isomer,enthalpy above the lowest of these (kJ/mol)
CO[C@H]1C[C@H]1[C@@H]1CO1,1.2
CO[C@H]1C[C@@H]1[C@@H]1CO1,0.0
CO[C@H]1C[C@H]1[C@H]1CO1,5.9
CO[C@H]1C[C@@H]1[C@H]1CO1,0.6

## C10H11N3O3 (±3 kJ/mol)

isomer,enthalpy above the lowest of these (kJ/mol)
N#CCC[C@](N)(O)c1ccc([N+](=O)[O-])cc1,180.7
C=C(C)NC(=O)Nc1ccc([N+](=O)[O-])cc1,150.6
NC(=O)/C=N/OC(=O)Cc1ccc(N)cc1,0.0

## C7H12O2S (±0.8 kJ/mol)

isomer,enthalpy above the lowest of these (kJ/mol)
COC(=O)[C@H]1CCC[C@@H]1S,0.0
COC(=O)[C@H]1CCC[C@H]1S,1.1

## C13H16O2 (±1 kJ/mol)

isomer,enthalpy above the lowest of these (kJ/mol)
CCc1cccc(/C=C\COC(C)=O)c1,6.1
CCc1cccc(/C=C/COC(C)=O)c1,0.0

## C15H28FN3O3S (±1.4 kJ/mol)

isomer,enthalpy above the lowest of these (kJ/mol)
O=S(=O)(N[C@H]1CCCN[C@H]2CCOC[C@@H]21)[C@H]1CNCCC[C@@H]1F,0.0
O=S(=O)(N[C@H]1CCCN[C@H]2CCOC[C@H]21)[C@H]1CNCCC[C@H]1F,16.0
O=S(=O)(N[C@H]1CCCN[C@H]2CCOC[C@H]21)[C@@H]1CNCCC[C@@H]1F,27.9
O=S(=O)(N[C@H]1CCCN[C@H]2CCOC[C@@H]21)[C@@H]1CNCCC[C@@H]1F,21.7